**Acidities (calculated, gas phase, 298.15 K, from a machine-learned potential, ±0.02 eV)**

COCC=NCS(C)(=O)=O

| ion formed | atom | deprotonation enthalpy (eV) |
| --- | --- | --- |
| COCC=N[CH-]S(C)(=O)=O | C | 15.351 |
| [CH2-]S(=O)(=O)CN=CCOC | C | 15.697 |

COC(=O)CC(=O)Nc1cccc(Cl)c1

| ion formed | atom | deprotonation enthalpy (eV) |
| --- | --- | --- |
| COC(=O)[CH-]C(=O)Nc1cccc(Cl)c1 | C | 14.472 |
| COC(=O)CC(=O)[N-]c1cccc(Cl)c1 | N | 14.754 |

CC#CCCO

| ion formed | atom | deprotonation enthalpy (eV) |
| --- | --- | --- |
| CC#CCC[O-] | O | 16.229 |